Computed deprotonation enthalpies (gas phase, 298.15 K, from a machine-learned potential, ±0.02 eV)

C#CCS(=O)(=O)NCCN

| ion formed | atom | deprotonation enthalpy (eV) |
| --- | --- | --- |
| C#CCS(=O)(=O)[N-]CCN | N | 14.755 |
| C#C[CH-]S(=O)(=O)NCCN | C | 15.133 |
| [C-]#CCS(=O)(=O)NCCN | C | 15.613 |

C#CCS(=O)(=O)NCCO

| ion formed | atom | deprotonation enthalpy (eV) |
| --- | --- | --- |
| C#CCS(=O)(=O)[N-]CCO | N | 14.591 |
| C#C[CH-]S(=O)(=O)NCCO | C | 14.971 |
| [C-]#CCS(=O)(=O)NCCO | C | 15.489 |

C#CCS(=O)(=O)NCCl

| ion formed | atom | deprotonation enthalpy (eV) |
| --- | --- | --- |
| C#C[CH-]S(=O)(=O)NCCl | C | 15.023 |
| [C-]#CCS(=O)(=O)NCCl | C | 15.577 |

C#CCS(=O)(=O)NCO

| ion formed | atom | deprotonation enthalpy (eV) |
| --- | --- | --- |
| C#CCS(=O)(=O)[N-]CO | N | 14.664 |
| C#C[CH-]S(=O)(=O)NCO | C | 14.965 |
| C#CCS(=O)(=O)NC[O-] | O | 15.169 |
| [C-]#CCS(=O)(=O)NCO | C | 15.585 |